## Calculated geometry and vibrations (gas phase, Å, at the energy minimum)

### O=S(=O)(Nc1cnccn1)c1ccc2[nH]c3c(c2c1)COCC3, C15H14N4O3S

37
O=S(=O)(Nc1cnccn1)c1ccc2[nH]c3c(c2c1)COCC3 C15H14N4O3S
C -2.753 0.761 0.437
C -2.395 0.087 1.589
C -0.257 3.040 -1.790
C 0.365 -2.204 1.969
H -0.391 -0.394 -1.755
H -2.136 3.573 -1.317
C 0.643 2.328 -2.595
H 0.288 1.692 -3.392
S -2.450 1.524 -2.155
C 1.471 3.973 -0.671
H 0.690 -3.859 3.293
N -0.716 -1.533 2.504
H -3.613 1.414 0.425
N 1.954 2.419 -2.403
H 3.433 3.327 -1.278
C 2.054 -3.900 1.622
C -1.287 -0.757 1.528
H -2.962 0.211 2.501
C 0.509 -1.872 0.656
O -1.899 0.891 -3.305
C 2.367 3.244 -1.435
O 2.613 -3.013 0.672
H 2.887 -4.439 2.064
H 1.813 4.654 0.096
C -0.540 -0.948 0.339
H 1.398 -4.620 1.118
O -3.826 1.883 -2.073
H 1.938 -2.611 3.355
C 1.626 -2.429 -0.165
C -0.917 -0.266 -0.819
H 2.132 -1.649 -0.732
N -1.648 2.967 -1.965
H 1.255 -3.179 -0.876
N 0.150 3.865 -0.834
C -2.015 0.579 -0.747
H -1.039 -1.610 3.450
C 1.259 -3.148 2.690

Harmonic vibrations (cm^-1): 14, 21, 35, 64, 90, 106, 136, 146, 189, 207, 219, 259, 274, 289, 306, 335, 343, 388, 402, 411, 419, 427, 436, 502, 515, 523, 551, 565, 592, 617, 626, 646, 658, 690, 699, 729, 765, 774, 797, 818, 846, 858, 867, 873, 912, 925, 938, 960, 964, 985, 989, 1012, 1028, 1039, 1083, 1086, 1108, 1137, 1152, 1178, 1180, 1204, 1207, 1212, 1239, 1260, 1268, 1274, 1303, 1313, 1323, 1332, 1362, 1384, 1389, 1410, 1417, 1434, 1456, 1475, 1491, 1494, 1501, 1510, 1516, 1520, 1587, 1612, 1628, 1638, 1671, 2985, 2999, 3035, 3078, 3094, 3120, 3185, 3193, 3203, 3206, 3213, 3219, 3550, 3680
Zero-point energy: 178.5 kcal/mol
Entropy at 298.15 K (vibrations below 60 cm^-1 counted as 60): 578.1 J/(mol K)
Rotational constants (GHz): 0.374, 0.168, 0.139

### CCN(C)[C@]1([Si](C)(C)C)OCCCS1, C10H23NOSSi

37
CCN(C)[C@]1([Si](C)(C)C)OCCCS1 C10H23NOSSi
S -1.957 -0.966 -0.024
H 0.637 3.811 0.351
H 0.679 -0.860 -3.195
H 1.253 -3.126 0.264
H -1.177 -2.380 -2.547
H 2.341 3.395 0.244
H -1.295 2.977 -0.081
H -1.357 2.079 -1.598
C -0.087 -0.544 -2.490
H -0.618 0.402 3.027
H -3.352 -1.464 -1.835
H -2.745 0.186 -1.991
C 1.356 3.008 0.504
H 2.954 -0.599 0.882
H 0.003 -1.036 3.847
H 1.207 -3.401 2.010
H 2.329 0.631 1.991
H -1.703 -1.182 -3.738
N -0.251 1.186 0.006
C -1.358 1.976 -0.503
H -2.303 1.544 -0.186
H -1.464 -1.139 2.874
H -0.295 -3.367 1.076
C 1.035 1.787 -0.342
C 0.693 -2.919 1.176
H 1.812 1.040 -0.215
C -2.461 -0.842 -1.761
C 2.308 -0.429 1.744
C -0.480 -0.676 2.937
Si 0.578 -1.079 1.454
C -1.372 -1.319 -2.705
H 2.736 -0.975 2.588
H 1.352 2.749 1.562
O 0.467 -0.788 -1.203
H 1.051 2.065 -1.407
H -0.258 0.528 -2.630
C -0.260 -0.273 -0.087

Harmonic vibrations (cm^-1): 33, 66, 88, 121, 131, 134, 147, 166, 172, 177, 196, 208, 226, 228, 234, 251, 254, 264, 303, 324, 338, 375, 385, 393, 426, 462, 538, 635, 643, 684, 687, 695, 704, 761, 770, 798, 825, 846, 855, 862, 868, 873, 900, 930, 968, 1010, 1040, 1060, 1086, 1095, 1110, 1116, 1160, 1215, 1232, 1246, 1258, 1282, 1284, 1290, 1310, 1325, 1356, 1385, 1395, 1408, 1417, 1449, 1454, 1462, 1463, 1465, 1472, 1473, 1479, 1480, 1495, 1501, 1504, 1516, 1518, 1525, 2947, 2953, 3026, 3027, 3028, 3030, 3036, 3040, 3050, 3087, 3090, 3103, 3104, 3110, 3111, 3112, 3114, 3120, 3121, 3128, 3128, 3146, 3152
Zero-point energy: 201.6 kcal/mol
Entropy at 298.15 K (vibrations below 60 cm^-1 counted as 60): 564.7 J/(mol K)
Rotational constants (GHz): 0.642, 0.533, 0.406

### CC(=O)Oc1c[nH]c(C(C)C)n1, C8H12N2O2

24
CC(=O)Oc1c[nH]c(C(C)C)n1 C8H12N2O2
O -2.066 0.377 -0.942
C -1.026 0.435 -0.050
C 2.239 -2.195 0.656
H 1.641 -2.596 1.474
C -4.190 0.832 -1.802
H -3.720 0.988 -2.770
H 4.187 -0.530 -0.338
O -3.374 1.777 0.256
H -4.524 -0.203 -1.758
H 3.243 0.965 -0.370
C 2.297 -0.670 0.708
H 3.242 -2.615 0.720
H 2.760 -0.400 -1.377
N 0.393 0.742 1.543
H -5.036 1.498 -1.676
N 0.075 -0.296 -0.372
C 0.922 -0.091 0.614
C 3.180 -0.121 -0.412
C -3.200 1.076 -0.705
H 2.716 -0.364 1.671
H 0.846 1.047 2.384
H -1.517 1.753 1.692
C -0.877 1.102 1.135
H 1.786 -2.512 -0.282

Harmonic vibrations (cm^-1): 14, 44, 58, 89, 124, 132, 198, 229, 264, 310, 317, 361, 398, 419, 492, 536, 582, 601, 671, 691, 746, 760, 768, 906, 935, 938, 978, 1001, 1013, 1053, 1071, 1107, 1128, 1142, 1191, 1230, 1282, 1293, 1338, 1362, 1402, 1409, 1415, 1420, 1481, 1488, 1492, 1498, 1500, 1508, 1517, 1574, 1605, 1807, 3025, 3038, 3040, 3067, 3116, 3119, 3125, 3130, 3143, 3184, 3336, 3674
Zero-point energy: 124.2 kcal/mol
Entropy at 298.15 K (vibrations below 60 cm^-1 counted as 60): 466.4 J/(mol K)
Rotational constants (GHz): 2.524, 0.443, 0.410

### COC[C@](C)(/C=C\c1nnc(C#C/C=N/O)c(C)n1)/C=N/O, C14H17N5O3

39
COC[C@](C)(/C=C\c1nnc(C#C/C=N/O)c(C)n1)/C=N/O C14H17N5O3
C -0.472 1.749 -2.242
H -1.745 -8.236 2.600
H -0.981 2.675 -2.500
N -1.269 -0.616 3.172
O -1.889 -7.597 3.302
H -1.964 -2.951 -0.131
H 2.481 3.147 -1.091
O 1.069 4.197 -2.165
H -1.186 1.038 -1.835
O 2.369 -1.153 -1.126
C 1.386 0.792 -0.825
C 0.618 2.033 -1.203
H 2.464 -1.760 -1.863
N -1.057 0.626 2.768
N -0.819 -0.095 0.509
N -1.651 -6.384 2.666
H 2.779 5.345 -1.939
H -0.240 -3.159 0.113
H -0.813 -1.993 -1.102
H 2.507 4.695 -3.571
C -1.009 -2.425 -0.125
N 1.581 -0.126 -1.683
H 1.833 0.724 0.165
H 2.101 2.490 -2.697
C -1.231 -1.600 2.270
H 0.089 3.807 -0.055
H -0.027 1.327 -3.142
C 0.028 2.727 0.004
H 1.480 6.009 -2.956
C -0.813 0.845 1.468
C 1.670 2.974 -1.813
C -0.547 2.237 1.114
C 2.015 5.104 -2.684
H -2.065 -5.607 4.533
C -1.796 -5.419 3.499
C -1.597 -4.088 3.050
C -1.016 -1.340 0.898
C -1.437 -2.930 2.735
H -0.848 2.938 1.881

Harmonic vibrations (cm^-1): 13, 25, 29, 45, 56, 64, 76, 86, 94, 109, 113, 130, 150, 168, 181, 208, 218, 226, 236, 244, 268, 292, 328, 345, 355, 375, 394, 398, 423, 438, 444, 448, 483, 491, 534, 544, 555, 595, 635, 662, 718, 741, 766, 775, 836, 856, 934, 936, 953, 967, 990, 992, 1008, 1012, 1022, 1024, 1037, 1059, 1060, 1108, 1156, 1180, 1182, 1210, 1218, 1228, 1243, 1253, 1278, 1281, 1291, 1323, 1380, 1392, 1397, 1417, 1427, 1433, 1451, 1464, 1475, 1482, 1484, 1498, 1500, 1505, 1512, 1526, 1546, 1577, 1640, 1682, 1696, 2283, 2968, 2998, 3024, 3047, 3053, 3055, 3108, 3115, 3136, 3142, 3146, 3150, 3159, 3165, 3192, 3836, 3845
Zero-point energy: 190.2 kcal/mol
Entropy at 298.15 K (vibrations below 60 cm^-1 counted as 60): 682.5 J/(mol K)
Rotational constants (GHz): 0.698, 0.106, 0.096

### C=CCC(=O)NCBr, C5H8BrNO

16
C=CCC(=O)NCBr C5H8BrNO
H 0.841 0.742 -0.955
C 0.418 1.680 1.542
C -0.137 -0.697 0.984
O -1.914 -1.887 -0.099
H 0.123 2.673 1.845
N -0.593 -0.665 -1.445
C -0.480 0.709 1.382
H -1.087 -1.101 -2.207
C -0.953 -1.156 -0.208
H 0.512 0.536 -2.695
H -1.531 0.913 1.554
H -0.394 -1.386 1.786
C 0.587 0.040 -1.736
Br 2.203 -1.112 -1.915
H 1.475 1.499 1.386
H 0.931 -0.787 0.780

Harmonic vibrations (cm^-1): 47, 71, 89, 116, 215, 290, 315, 389, 482, 560, 587, 600, 636, 716, 855, 910, 946, 952, 968, 1027, 1117, 1161, 1207, 1264, 1285, 1306, 1325, 1383, 1458, 1485, 1494, 1513, 1688, 1772, 3060, 3120, 3139, 3140, 3163, 3218, 3238, 3605
Zero-point energy: 79.9 kcal/mol
Entropy at 298.15 K (vibrations below 60 cm^-1 counted as 60): 405.0 J/(mol K)
Rotational constants (GHz): 1.931, 0.779, 0.625

### C[C@H](S)CCl, C3H7ClS

12
C[C@H](S)CCl C3H7ClS
H -0.160 -0.459 1.514
C -0.246 -0.069 0.499
H -1.883 1.028 -0.820
C -0.185 -1.207 -0.504
H 0.774 -1.717 -0.444
H 0.803 1.376 -0.719
H -0.306 -0.823 -1.518
H -0.981 -1.923 -0.314
S -1.865 0.762 0.492
H 0.742 1.784 1.006
Cl 2.470 0.274 0.517
C 0.836 0.975 0.291

Harmonic vibrations (cm^-1): 111, 198, 220, 247, 289, 356, 397, 688, 747, 874, 893, 924, 1062, 1098, 1154, 1234, 1266, 1313, 1363, 1416, 1484, 1501, 1504, 2694, 3041, 3071, 3090, 3120, 3144, 3164
Zero-point energy: 59.6 kcal/mol
Entropy at 298.15 K (vibrations below 60 cm^-1 counted as 60): 341.9 J/(mol K)
Rotational constants (GHz): 6.800, 1.471, 1.273